## Geometry and vibrations, computed (gas phase, Å, at the energy minimum)

### CN(C)c1sc(P(C)C)cc1NCc1cc(Br)c(/C=N\O)[nH]1, C14H20BrN4OPS

Harmonic vibrations (cm^-1): 3, 22, 36, 44, 65, 75, 82, 88, 94, 119, 134, 151, 174, 183, 193, 200, 212, 234, 239, 252, 259, 269, 273, 282, 317, 339, 351, 357, 405, 422, 427, 438, 470, 489, 528, 547, 551, 573, 621, 651, 675, 683, 689, 692, 708, 730, 742, 796, 812, 830, 847, 855, 886, 916, 918, 922, 940, 945, 969, 1011, 1017, 1052, 1075, 1076, 1084, 1125, 1142, 1165, 1179, 1214, 1243, 1263, 1278, 1314, 1320, 1328, 1337, 1350, 1355, 1364, 1385, 1444, 1453, 1458, 1464, 1467, 1468, 1476, 1482, 1483, 1492, 1494, 1502, 1504, 1511, 1518, 1528, 1585, 1612, 1685, 2968, 2984, 3027, 3029, 3060, 3086, 3090, 3113, 3116, 3119, 3128, 3130, 3134, 3143, 3194, 3196, 3259, 3540, 3624, 3809
Zero-point energy: 9.037 eV
Entropy at 298.15 K (vibrations below 60 cm^-1 counted as 60): 695.9 J/(mol K)
Rotational constants (GHz): 0.281, 0.122, 0.097

42
CN(C)c1sc(P(C)C)cc1NCc1cc(Br)c(/C=N\O)[nH]1 C14H20BrN4OPS
C -0.1571 -0.0178 -3.2535
H -2.8908 0.4775 -0.2534
H 3.5502 -1.0567 3.3180
H 4.8367 0.2097 -0.3334
H -2.5270 0.1912 3.7920
C 3.7733 0.3797 -0.1674
H 1.8331 -2.3905 -1.2726
C -1.0285 -0.3879 1.5315
H -3.0589 2.1345 -0.8260
H -2.0882 -2.3073 3.2303
C -2.5795 -2.0654 2.2778
C -2.3401 1.3410 -0.6279
N -1.4469 1.7838 0.4570
S 0.3011 -1.4562 1.8626
Br -0.4693 1.3849 -5.7755
N -2.3467 -0.6931 1.8710
H -4.0248 0.0701 2.8422
C -0.5792 0.7673 0.9237
C 0.9007 -0.8933 -3.6866
H 5.0285 -0.6702 2.4344
H -2.7985 1.2752 2.4069
C -1.7176 1.6306 -3.1431
H 1.3497 1.5743 0.2460
O 1.1871 -1.8026 -1.6753
P 3.1483 -0.9479 0.9287
C 3.9608 -0.4614 2.5041
H -2.3651 2.4480 -3.4086
H 1.1852 -0.8219 -4.7279
H 3.2640 0.3277 -1.1290
C 0.8330 0.7752 0.7593
H -3.6501 -2.2173 2.3973
H -0.3801 -0.5606 -1.2415
H 3.6421 1.3719 0.2655
H 3.8101 0.5955 2.7231
N 1.5941 -1.7474 -3.0211
C -0.7962 0.9752 -3.9815
N -0.7032 0.0265 -1.9927
H -0.9057 2.5799 0.1479
C 1.4584 -0.3605 1.2056
C -2.9558 0.2688 2.7856
H -2.2138 -2.7469 1.5122
C -1.6334 1.0164 -1.9057

### C=C/C=C/P, C4H7P

Harmonic vibrations (cm^-1): 122, 158, 181, 230, 367, 444, 621, 750, 796, 887, 900, 924, 962, 973, 1031, 1101, 1175, 1265, 1315, 1323, 1450, 1622, 1680, 2397, 2421, 3135, 3141, 3149, 3160, 3246
Zero-point energy: 2.537 eV
Entropy at 298.15 K (vibrations below 60 cm^-1 counted as 60): 331.1 J/(mol K)
Rotational constants (GHz): 25.176, 1.412, 1.349

12
C=C/C=C/P C4H7P
H -1.3182 1.5620 -0.0157
H 0.0302 -1.2325 -0.1763
C -2.3270 -0.1098 -0.7871
C -1.2671 0.5041 -0.2474
C 1.0467 0.4399 0.5965
H 0.9718 1.4976 0.8311
H -3.2398 0.4254 -1.0001
P 2.5658 -0.3794 1.1465
H 3.4541 0.2020 0.2130
C -0.0184 -0.1731 0.0558
H -2.2979 -1.1648 -1.0249
H 2.3998 -1.5713 0.4085

### OCC[C@H]1CCO1, C5H10O2

Harmonic vibrations (cm^-1): 44, 78, 176, 228, 342, 416, 498, 516, 716, 807, 856, 883, 921, 976, 990, 1016, 1045, 1109, 1122, 1160, 1181, 1222, 1231, 1256, 1266, 1305, 1344, 1364, 1392, 1421, 1462, 1474, 1498, 1523, 1539, 2990, 3028, 3030, 3055, 3086, 3090, 3095, 3109, 3154, 3772
Zero-point energy: 4.078 eV
Entropy at 298.15 K (vibrations below 60 cm^-1 counted as 60): 356.2 J/(mol K)
Rotational constants (GHz): 5.544, 1.810, 1.492

17
OCC[C@H]1CCO1 C5H10O2
H -1.5535 1.0747 1.7373
C 1.5640 0.1010 -0.9354
H 0.3077 1.6089 0.0879
H -1.4544 -0.4017 2.6945
H 0.4657 -1.1105 -2.4727
C 0.5365 -0.1090 -2.0531
H 2.0311 -0.8156 -0.5846
H 0.2441 -1.2862 1.0419
H -2.0695 -0.4881 -0.0320
O -0.5599 0.1676 -1.1523
O -2.2990 -0.6643 0.8867
C -1.3421 -0.0003 1.6890
C 0.3620 0.5302 -0.0838
C 0.0807 -0.2174 1.1953
H 2.3220 0.8567 -1.1152
H 0.5750 0.6258 -2.8568
H 0.7896 0.1282 1.9531

### O=C(OCC1CC1)c1cccc(Cl)c1, C11H11ClO2

Harmonic vibrations (cm^-1): 24, 41, 70, 81, 120, 154, 201, 246, 274, 314, 339, 385, 403, 433, 465, 507, 554, 668, 687, 749, 762, 783, 815, 825, 852, 864, 923, 936, 946, 952, 1000, 1006, 1016, 1041, 1056, 1087, 1099, 1110, 1138, 1155, 1180, 1206, 1224, 1230, 1284, 1317, 1323, 1333, 1389, 1444, 1452, 1478, 1498, 1513, 1522, 1624, 1644, 1776, 3080, 3137, 3148, 3156, 3174, 3197, 3214, 3221, 3233, 3236, 3252
Zero-point energy: 5.366 eV
Entropy at 298.15 K (vibrations below 60 cm^-1 counted as 60): 475.4 J/(mol K)
Rotational constants (GHz): 1.254, 0.282, 0.244

25
O=C(OCC1CC1)c1cccc(Cl)c1 C11H11ClO2
C -2.1977 0.8373 -2.1960
H -2.1886 -2.1447 -0.3982
C 2.6954 0.3508 0.3986
H -3.1907 0.1645 -0.3367
C -3.2595 -0.1743 -2.5212
C -1.6662 -1.3088 -0.8573
H -4.2848 0.1560 -2.5754
H -1.1495 -1.6458 -1.7534
C 3.5815 0.7591 1.3857
H 4.5784 1.0797 1.1205
O 0.7939 -0.4617 -1.5137
Cl 1.4225 0.3471 4.7143
C 0.4940 -0.4880 -0.3452
H -1.2293 0.7153 -2.6560
C 1.0098 -0.0663 2.0826
C 1.9103 0.3467 3.0529
O -0.6873 -0.9090 0.1262
C -2.5981 -0.1850 -1.1706
C 3.1943 0.7599 2.7212
H -2.5074 1.8572 -2.0301
H 3.8727 1.0768 3.4991
H -2.9990 -0.9656 -3.2086
H 2.9771 0.3451 -0.6438
C 1.4118 -0.0618 0.7484
H 0.0166 -0.3844 2.3568